Conformers, computed (isolated molecules, atoms numbered as in the SMILES, hydrogens last, machine-learned potential, ±0.004 eV)

**COC(=O)c1cncc(OC(C)=O)c1**

| conformer | shape | relative energy (eV) |
| --- | --- | --- |
| 1 | C1-O2-C3-O4 0°; O2-C3-C5-C6 0°; C8-C9-O10-C11 -60°; C9-O10-C11-C12 -179° | 0.000 |
| 2 | C1-O2-C3-O4 0°; O2-C3-C5-C6 0°; C8-C9-O10-C11 66°; C9-O10-C11-C12 -179° | 0.000 |
| 3 | C1-O2-C3-O4 -1°; O2-C3-C5-C6 178°; C8-C9-O10-C11 126°; C9-O10-C11-C12 -180° | 0.002 |
| 4 | C1-O2-C3-O4 0°; O2-C3-C5-C6 -179°; C8-C9-O10-C11 -61°; C9-O10-C11-C12 -179° | 0.016 |

**COc1cncc(C(C)=O)c1**

| conformer | shape | relative energy (eV) |
| --- | --- | --- |
| 1 | C1-O2-C3-C4 180°; C6-C7-C8-C9 -1° | 0.000 |
| 2 | C1-O2-C3-C4 0°; C6-C7-C8-C9 0° | 0.046 |
| 3 | C1-O2-C3-C4 0°; C6-C7-C8-C9 180° | 0.071 |
| 4 | C1-O2-C3-C4 -180°; C6-C7-C8-C9 180° | 0.081 |

**COc1cncc(C2CC2)c1**

| conformer | shape | relative energy (eV) |
| --- | --- | --- |
| 1 | C1-O2-C3-C4 180°; C6-C7-C8-C9 -144° | 0.000 |
| 2 | C1-O2-C3-C4 0°; C6-C7-C8-C9 35° | 0.011 |
| 3 | C1-O2-C3-C4 0°; C6-C7-C8-C9 127° | 0.044 |
| 4 | C1-O2-C3-C4 -179°; C6-C7-C8-C9 127° | 0.045 |

**COc1cncc(CN)c1**

| conformer | shape | relative energy (eV) |
| --- | --- | --- |
| 1 | C1-O2-C3-C4 180°; C6-C7-C8-N9 -134°; C7-C8-N9-H18 -178° | 0.000 |
| 2 | C1-O2-C3-C4 1°; C6-C7-C8-N9 142°; C7-C8-N9-H18 -67° | 0.022 |
| 3 | C1-O2-C3-C4 0°; C6-C7-C8-N9 97°; C7-C8-N9-H18 59° | 0.033 |
| 4 | C1-O2-C3-C4 -179°; C6-C7-C8-N9 -96°; C7-C8-N9-H18 59° | 0.035 |
| 5 | C1-O2-C3-C4 1°; C6-C7-C8-N9 -49°; C7-C8-N9-H18 178° | 0.046 |

**COc1cncc(N(C)C)c1**

| conformer | shape | relative energy (eV) |
| --- | --- | --- |
| 1 | C1-O2-C3-C4 0°; C6-C7-N8-C9 -19° | 0.000 |
| 2 | C1-O2-C3-C4 179°; C6-C7-N8-C9 17° | 0.017 |

**COc1cncc(NC(C)=O)c1**

| conformer | shape | relative energy (eV) |
| --- | --- | --- |
| 1 | C1-O2-C3-C4 180°; C6-C7-N8-C9 179°; C7-N8-C9-C10 -178° | 0.000 |
| 2 | C1-O2-C3-C4 0°; C6-C7-N8-C9 -177°; C7-N8-C9-C10 178° | 0.037 |
| 3 | C1-O2-C3-C4 0°; C6-C7-N8-C9 -1°; C7-N8-C9-C10 -178° | 0.094 |
| 4 | C1-O2-C3-C4 -180°; C6-C7-N8-C9 1°; C7-N8-C9-C10 178° | 0.115 |
| 5 | C1-O2-C3-C4 0°; C6-C7-N8-C9 179°; C7-N8-C9-C10 0° | 0.196 |